Calculated geometry and vibrations (isolated molecules, Å, at the energy minimum):

**C[C@H]1C[C@H](O)C[C@H](Cl)C1, C7H13ClO**

Harmonic vibrations (cm^-1): 118, 131, 182, 233, 272, 309, 328, 354, 374, 379, 447, 508, 576, 643, 751, 808, 860, 876, 897, 917, 976, 986, 1022, 1076, 1102, 1127, 1136, 1145, 1189, 1230, 1280, 1286, 1307, 1328, 1338, 1354, 1383, 1391, 1397, 1413, 1418, 1447, 1466, 1473, 1490, 1505, 1507, 3006, 3006, 3027, 3029, 3040, 3066, 3084, 3086, 3101, 3103, 3109, 3114, 3803
Zero-point energy: 122.0 kcal/mol
Entropy at 298.15 K (vibrations below 60 cm^-1 counted as 60): 386.8 J/(mol K)
Rotational constants (GHz): 1.704, 1.218, 0.933

22
C[C@H]1C[C@H](O)C[C@H](Cl)C1
H 1.4714 -2.0369 0.9444
H 0.6373 1.0706 -1.0607
C 0.9936 -1.3711 0.2250
Cl -0.9213 -0.8415 -2.4935
H -1.6719 0.5209 0.8388
O 1.7813 -1.4904 -0.9510
C -0.4431 -1.8497 0.0219
H -0.1607 2.4326 1.5487
H 1.2664 -1.1738 -1.6983
H -2.3627 -1.2111 -0.7123
H 0.6172 0.0361 1.8001
H -0.4459 -2.8194 -0.4742
H 1.2856 2.7902 0.6060
C -1.3324 -0.8663 -0.7244
C 0.2097 1.0325 -0.0548
C 0.2591 2.4310 0.5408
C 1.0223 0.0493 0.7814
H -1.8303 1.2238 -0.7685
H 2.0614 0.3739 0.8478
C -1.2303 0.5422 -0.1648
H -0.3105 3.1387 -0.0617
H -0.8961 -1.9816 1.0093

**C[C@H]1C[C@H](O)C[C@@H](Cl)C1, C7H13ClO**

Harmonic vibrations (cm^-1): 119, 144, 158, 212, 240, 279, 299, 344, 366, 397, 440, 459, 498, 676, 798, 834, 876, 883, 896, 928, 980, 999, 1034, 1054, 1113, 1120, 1143, 1162, 1185, 1236, 1240, 1278, 1295, 1310, 1335, 1364, 1375, 1392, 1405, 1410, 1415, 1434, 1477, 1484, 1501, 1505, 1507, 3013, 3022, 3026, 3027, 3041, 3044, 3083, 3087, 3087, 3102, 3111, 3112, 3843
Zero-point energy: 121.8 kcal/mol
Entropy at 298.15 K (vibrations below 60 cm^-1 counted as 60): 392.5 J/(mol K)
Rotational constants (GHz): 1.824, 1.010, 0.726

22
C[C@H]1C[C@H](O)C[C@@H](Cl)C1
H -1.2789 1.4292 0.2707
O 2.0025 -1.1717 -0.4335
H 2.2379 1.4373 -1.0329
H -0.3473 -1.9696 -1.0711
H -2.3908 -0.9413 1.9079
H -1.0233 -0.4073 -1.5275
C -2.1150 -1.1159 0.8680
C -0.3072 -0.8996 -0.8623
C 0.8320 1.3493 0.5953
H -0.8240 1.0671 1.9321
H 1.2764 -0.5237 -2.2584
C 1.0831 -0.3850 -1.1905
C -0.5737 0.8658 0.8900
C -0.7025 -0.6270 0.5862
H 2.8927 -0.9078 -0.6734
H -2.2064 -2.1834 0.6678
H 0.5589 1.6769 -1.5014
C 1.2171 1.0969 -0.8502
H -2.8352 -0.5922 0.2366
Cl 0.9691 3.1057 0.9523
H -0.0070 -1.1688 1.2324
H 1.5417 0.8651 1.2621

**C[C@H]1C[C@@H](O)C[C@H](Cl)C1, C7H13ClO**

Harmonic vibrations (cm^-1): 117, 133, 154, 238, 254, 272, 296, 328, 373, 432, 458, 464, 500, 628, 698, 855, 877, 882, 917, 928, 994, 998, 1054, 1077, 1102, 1124, 1137, 1160, 1188, 1223, 1275, 1280, 1302, 1304, 1322, 1354, 1367, 1390, 1404, 1412, 1416, 1450, 1477, 1481, 1500, 1506, 1507, 3010, 3012, 3018, 3027, 3036, 3037, 3063, 3087, 3102, 3109, 3111, 3113, 3840
Zero-point energy: 121.8 kcal/mol
Entropy at 298.15 K (vibrations below 60 cm^-1 counted as 60): 391.9 J/(mol K)
Rotational constants (GHz): 1.437, 1.280, 0.801

22
C[C@H]1C[C@@H](O)C[C@H](Cl)C1
H 0.6938 1.9747 -0.5734
C 0.5144 0.8567 1.2567
H 0.7700 2.7108 1.7988
H -1.2173 0.4932 -2.5302
Cl 1.4828 -2.2431 1.0571
H 1.5795 0.6055 1.2856
H 0.0439 -0.5203 2.8380
C -0.1623 0.2142 -2.5019
H -1.3310 -0.0057 1.8610
H -0.0269 -0.6559 -3.1443
C -0.5233 -1.2519 -0.4998
O 0.2551 1.9644 2.1113
H -1.5899 -1.0024 -0.5342
H 0.4138 1.0384 -2.9222
H -0.9439 1.4584 -0.1803
H -0.8230 -2.3304 1.3424
H -0.3793 -2.1491 -1.1024
C -0.1813 -1.5456 0.9515
C -0.2794 -0.3047 1.8213
H 1.3283 -0.3654 -1.0813
C 0.1046 1.1419 -0.1790
C 0.2715 -0.0838 -1.0747